Acidities of CC(=O)Oc1cc([N+](=O)[O-])cc(C(F)(F)F)c1 (calculated, isolated molecules, 298.15 K, ±0.6 kcal/mol)

| ion formed | atom | deprotonation enthalpy (kcal/mol) |
| --- | --- | --- |
| [CH2-]C(=O)Oc1cc([N+](=O)[O-])cc(C(F)(F)F)c1 | C | 346.5 |